Geometry (computed, isolated molecules, Å, at the energy minimum)

**CC(C)(C)[C@@H]1C[C@@H](N)[C@H]2CCCCC[C@@H]21, C14H27N**

42
CC(C)(C)[C@@H]1C[C@@H](N)[C@H]2CCCCC[C@@H]21
C 2.394 0.269 2.670
C 1.959 0.548 1.225
C 1.944 2.068 1.046
C 3.009 -0.087 0.310
C 0.530 -0.007 1.047
C 0.363 -1.517 1.254
C -1.107 -1.748 0.927
N -1.932 -1.228 2.022
C -1.280 -0.918 -0.350
C -2.714 -0.572 -0.717
C -2.837 0.373 -1.919
C -1.765 0.206 -2.999
C -0.467 0.963 -2.706
C 0.424 0.451 -1.573
C -0.307 0.289 -0.238
H 2.508 -0.798 2.856
H 3.355 0.745 2.869
H 1.666 0.665 3.380
H 1.644 2.369 0.045
H 2.937 2.480 1.236
H 1.250 2.525 1.754
H 2.836 0.117 -0.743
H 3.043 -1.168 0.444
H 3.995 0.305 0.566
H -0.047 0.454 1.853
H 0.978 -2.083 0.551
H 0.618 -1.844 2.263
H -1.312 -2.805 0.721
H -1.716 -1.729 2.875
H -2.912 -1.391 1.834
H -0.885 -1.555 -1.149
H -3.212 -0.110 0.138
H -3.247 -1.503 -0.932
H -2.804 1.408 -1.572
H -3.824 0.237 -2.364
H -2.163 0.600 -3.937
H -1.562 -0.853 -3.179
H 0.135 0.990 -3.618
H -0.735 2.002 -2.487
H 1.249 1.155 -1.484
H 0.867 -0.509 -1.858
H -0.876 1.207 -0.062

Rotational constants (GHz): 0.862, 0.464, 0.348

**CC(C)(C)[C@@H]1C[C@H](N)[C@@H]2CCCCC[C@@H]21, C14H27N**

42
CC(C)(C)[C@@H]1C[C@H](N)[C@@H]2CCCCC[C@@H]21
C -2.871 -1.030 -0.345
C -2.189 0.153 -1.038
C -2.724 0.203 -2.474
C -2.582 1.457 -0.343
C -0.650 0.039 -1.114
C -0.084 -1.344 -1.432
C 1.436 -1.201 -1.265
N 1.949 -2.366 -0.535
C 1.635 0.137 -0.488
C 2.783 0.117 0.516
C 2.764 1.261 1.532
C 1.940 0.925 2.774
C 0.430 0.832 2.571
C -0.048 -0.083 1.441
C 0.241 0.509 0.057
H -3.949 -0.857 -0.315
H -2.531 -1.181 0.676
H -2.703 -1.956 -0.894
H -2.342 1.078 -3.001
H -2.431 -0.686 -3.034
H -3.814 0.255 -2.475
H -2.303 1.458 0.710
H -2.098 2.311 -0.821
H -3.662 1.607 -0.405
H -0.360 0.698 -1.944
H -0.366 -1.711 -2.420
H -0.435 -2.066 -0.692
H 1.911 -1.105 -2.247
H 1.650 -3.209 -1.009
H 2.961 -2.377 -0.547
H 1.872 0.896 -1.240
H 2.769 -0.824 1.068
H 3.723 0.135 -0.043
H 2.398 2.182 1.068
H 3.787 1.465 1.854
H 2.303 -0.030 3.166
H 2.134 1.669 3.549
H -0.016 0.498 3.510
H 0.032 1.835 2.382
H -1.121 -0.210 1.567
H 0.397 -1.077 1.533
H 0.163 1.596 0.146

Rotational constants (GHz): 0.882, 0.449, 0.355

**CC(C)(C)[C@@H]1C[C@@H](N)C[C@@H]2CCN[C@H]21, C12H24N2**

38
CC(C)(C)[C@@H]1C[C@@H](N)C[C@@H]2CCN[C@H]21
C 2.015 -1.603 -0.796
C 0.728 -1.143 -1.480
C 1.068 -0.626 -2.881
C -0.191 -2.355 -1.657
C 0.003 -0.041 -0.656
C 0.669 1.341 -0.795
C -0.030 2.474 -0.040
N -1.340 2.719 -0.652
C -0.225 2.131 1.435
C -0.898 0.781 1.560
C -1.049 0.188 2.957
C -1.065 -1.342 2.697
N -0.736 -1.560 1.271
C -0.102 -0.309 0.842
H 1.798 -2.100 0.149
H 2.540 -2.313 -1.438
H 2.693 -0.769 -0.605
H 1.863 0.119 -2.865
H 1.406 -1.456 -3.503
H 0.192 -0.184 -3.362
H 0.290 -3.093 -2.302
H -1.131 -2.062 -2.130
H -0.407 -2.828 -0.702
H -1.015 0.043 -1.054
H 1.701 1.280 -0.437
H 0.721 1.627 -1.846
H 0.620 3.356 -0.106
H -1.791 3.507 -0.202
H -1.226 2.970 -1.626
H -0.803 2.917 1.928
H 0.753 2.097 1.925
H -1.878 0.830 1.076
H -1.944 0.535 3.471
H -0.188 0.460 3.571
H -0.320 -1.843 3.314
H -2.031 -1.792 2.921
H -1.605 -1.649 0.756
H 0.913 -0.307 1.263

Rotational constants (GHz): 0.855, 0.628, 0.425

**CC(C)(C)[C@@H]1C[C@H](N)C[C@@H]2CCN[C@@H]21, C12H24N2**

38
CC(C)(C)[C@@H]1C[C@H](N)C[C@@H]2CCN[C@@H]21
C 2.130 -0.221 1.992
C 1.440 0.875 1.180
C 0.455 1.610 2.092
C 2.511 1.867 0.720
C 0.758 0.261 -0.073
C -0.140 1.241 -0.833
C -0.626 0.656 -2.158
N -1.449 1.565 -2.953
C -1.405 -0.620 -1.896
C -0.589 -1.656 -1.129
C -1.480 -2.759 -0.555
C -1.871 -2.238 0.853
N -1.068 -1.029 1.121
C 0.032 -1.067 0.150
H 2.813 -0.802 1.369
H 1.402 -0.897 2.439
H 2.714 0.229 2.797
H -0.315 0.936 2.462
H 0.992 2.016 2.951
H -0.020 2.447 1.579
H 3.261 1.372 0.101
H 3.019 2.297 1.584
H 2.087 2.691 0.146
H 1.581 0.006 -0.755
H 0.396 2.172 -1.027
H -1.019 1.510 -0.237
H 0.251 0.409 -2.766
H -2.291 1.799 -2.439
H -0.959 2.437 -3.109
H -2.303 -0.361 -1.320
H -1.755 -1.041 -2.839
H 0.187 -2.060 -1.784
H -0.926 -3.693 -0.469
H -2.350 -2.949 -1.184
H -2.931 -1.999 0.930
H -1.652 -2.991 1.610
H -1.638 -0.215 0.927
H 0.756 -1.798 0.522

Rotational constants (GHz): 0.861, 0.603, 0.421